## Bond lengths and angles, computed (isolated molecules, atoms numbered as in the SMILES, hydrogens last)

### C#C[C@@H]1C[C@H](CC)CO1

bond   length (Å)
C1#C2  1.205
C2-C3  1.463
C3-C4  1.531
C4-C5  1.525
C5-C6  1.519
C6-C7  1.522
C5-C8  1.520
C8-O9  1.425
O9-C3  1.432

angle     value (degrees)
C1-C2-C3  178.7
C2-C3-C4  113.4
C2-C3-O9  110.7
C4-C3-O9  106.3
C3-C4-C5  102.3
C4-C5-C6  115.0
C4-C5-C8  100.3
C6-C5-C8  113.9
C5-C6-C7  112.9
C5-C8-O9  106.3
C8-O9-C3  109.2

### C=C/C=C(/C(=O)C(=O)O)C(F)F

bond     length (Å)
C1=C2    1.341
C2-C3    1.446
C3=C4    1.355
C4-C5    1.461
C5=O6    1.223
C5-C7    1.552
C7=O8    1.199
C7-O9    1.327
C4-C10   1.506
C10-F11  1.362
C10-F12  1.362

angle        value (degrees)
C1-C2-C3     120.1
C2-C3-C4     125.7
C3-C4-C5     123.1
C3-C4-C10    121.9
C5-C4-C10    115.0
C4-C5-O6     122.1
C4-C5-C7     122.8
O6-C5-C7     115.1
C5-C7-O8     125.9
C5-C7-O9     110.9
O8-C7-O9     123.2
C4-C10-F11   110.4
C4-C10-F12   110.4
F11-C10-F12  106.5